Bonds broken and formed (calculated, isolated molecules, 298.15 K, bond dissociation enthalpies in kJ/mol, ±2 kJ/mol)

CCc1cncc(C)c1 + hydrogen peroxide, OO -> CCc1cncc(O)c1 + methanol, CO: ΔH -205.8 kJ/mol
  broken: C-C in CCc1cncc(C)c1 433.5, O-O in hydrogen peroxide, OO 209.5
  formed: C-O in CCc1cncc(O)c1 464.7, C-O in methanol, CO 384.1

COc1cncc(O)c1 + water, O -> methyl hydroperoxide, COO + 3-hydroxypyridine, Oc1cccnc1: ΔH 264.5 kJ/mol
  broken: O-C in COc1cncc(O)c1 425.0, O-H in water, O 496.4
  formed: O-O in methyl hydroperoxide, COO 184.3, C-H in 3-hydroxypyridine, Oc1cccnc1 472.6